**Conformers, computed (gas phase, atoms numbered as in the SMILES, hydrogens last, from a machine-learned potential, ±0.4 kJ/mol)**

ONc1nnns1

{"conformer": "1", "shape": "H8-O1-N2-C3 124°; O1-N2-C3-N4 158°", "delta_e_kj_per_mol": 0.0}
{"conformer": "2", "shape": "H8-O1-N2-C3 53°; O1-N2-C3-N4 -27°", "delta_e_kj_per_mol": 14.3}

ONc1nnsc1Cl

{"conformer": "1", "shape": "H9-O1-N2-C3 120°; O1-N2-C3-N4 124°", "delta_e_kj_per_mol": 0.0}
{"conformer": "2", "shape": "H9-O1-N2-C3 108°; O1-N2-C3-N4 -59°", "delta_e_kj_per_mol": 2.9}

ONc1nonc1/C(O)=C/c1cnnnc1

{"conformer": "1", "shape": "H17-O1-N2-C3 129°; O1-N2-C3-N4 110°; N6-C7-C8-O9 -12°; C7-C8-O9-H19 2°; C8-C10-C11-C12 175°; hydrogen bond O9-H···N6 2.15 Å", "delta_e_kj_per_mol": 0.0}
{"conformer": "2", "shape": "H17-O1-N2-C3 58°; O1-N2-C3-N4 -116°; N6-C7-C8-O9 1°; C7-C8-O9-H19 -1°; C8-C10-C11-C12 180°; hydrogen bond O9-H···N6 2.11 Å", "delta_e_kj_per_mol": 5.5}
{"conformer": "3", "shape": "H17-O1-N2-C3 124°; O1-N2-C3-N4 103°; N6-C7-C8-O9 158°; C7-C8-O9-H19 -2°; C8-C10-C11-C12 178°", "delta_e_kj_per_mol": 6.6}
{"conformer": "4", "shape": "H17-O1-N2-C3 59°; O1-N2-C3-N4 -121°; N6-C7-C8-O9 160°; C7-C8-O9-H19 -4°; C8-C10-C11-C12 -179°; hydrogen bond O9-H···O1 1.81 Å", "delta_e_kj_per_mol": 9.7}
{"conformer": "5", "shape": "H17-O1-N2-C3 -107°; O1-N2-C3-N4 -129°; N6-C7-C8-O9 -155°; C7-C8-O9-H19 166°; C8-C10-C11-C12 -36°", "delta_e_kj_per_mol": 16.7}

ONc1nonc1/C(O)=C\c1cnnnc1

{"conformer": "1", "shape": "H17-O1-N2-C3 -128°; O1-N2-C3-N4 -127°; N6-C7-C8-O9 29°; C7-C8-O9-H19 -4°; C8-C10-C11-C12 -146°; hydrogen bond O9-H···N6 2.20 Å", "delta_e_kj_per_mol": 0.0}
{"conformer": "2", "shape": "H17-O1-N2-C3 113°; O1-N2-C3-N4 -26°; N6-C7-C8-O9 32°; C7-C8-O9-H19 -4°; C8-C10-C11-C12 35°; hydrogen bond O9-H···N6 2.26 Å", "delta_e_kj_per_mol": 4.8}
{"conformer": "3", "shape": "H17-O1-N2-C3 115°; O1-N2-C3-N4 128°; N6-C7-C8-O9 136°; C7-C8-O9-H19 -19°; C8-C10-C11-C12 -39°", "delta_e_kj_per_mol": 7.0}
{"conformer": "4", "shape": "H17-O1-N2-C3 112°; O1-N2-C3-N4 136°; N6-C7-C8-O9 135°; C7-C8-O9-H19 -179°; C8-C10-C11-C12 144°", "delta_e_kj_per_mol": 7.5}